Tautomers, calculated (isolated molecules, 298.15 K, ±1 to 3 kJ/mol)

tautomer A: tautomer B | ΔH (A to B) (kJ/mol) | ΔG (A to B) (kJ/mol)
- CN(C)C1CC(Br)CCC1=O: CN(C)C1=C(O)CCC(Br)C1 | 11.4 | 10.3
- CN(C)C1CC(Br)CCC1=O: CN(C)C1CC(Br)CC=C1O | 21.9 | 22.8
- O=C(C=CCCl)C[N+](=O)[O-]: O=C(C=CCCl)C=[N+]([O-])O | 5.4 | 11.1
- O=C(C=CCCl)C[N+](=O)[O-]: [O-][N+](O)=C=C(O)C=CCCl | 197.5 | 197.0
- O=C(C=CCCl)C[N+](=O)[O-]: O=[N+]([O-])C=C(O)C=CCCl | -12.8 | -7.4
- CC(=O)OC1CC(=O)N(C=O)C1: C=C(O)OC1C=C(O)N(C=O)C1 | 182.8 | 187.8
- CC(=O)OC1CC(=O)N(C=O)C1: C=C(O)OC1CC(=O)N(C=O)C1 | 110.3 | 113.3
- CC(=O)OC1CC(=O)N(C=O)C1: CC(=O)OC1C=C(O)N(C=O)C1 | 73.7 | 75.2
- C=CCS(=O)(=O)NCC(=O)O: C=CCS(=O)(=O)NC=C(O)O | 76.5 | 79.2
- NC(=O)n1cccn1: N=C(O)n1cccn1 | 64.3 | 67.3
- CS(=O)(=O)CC(=O)CC#N: CS(=O)(=O)C=C(O)CC#N | 11.6 | 13.9
- CS(=O)(=O)CC(=O)CC#N: CS(=O)(=O)CC(O)=CC#N | 6.6 | 9.3
- [C-]#[N+]CC=O: [C-]#[N+]C=CO | 8.9 | 12.8
- COCC(Cc1ccc(Cl)cc1)OC(C)=O: C=C(O)OC(COC)Cc1ccc(Cl)cc1 | 108.4 | 111.6